## Proton affinities (computed, isolated molecules, 298.15 K, from a machine-learned potential, ±0.6 kcal/mol)

### COC(=O)C1CCCCC1N

ion formed: atom | proton affinity (kcal/mol)
- COC(=O)C1CCCCC1[NH3+]: N | 230.3

### COC(=O)C1CCCCC1N(C)C

- COC(=O)C1CCCCC1[NH+](C)C: N | 240.6

### COC(=O)C1CCCCC1OC(C)=O

- COC(=[OH+])C1CCCCC1OC(C)=O: O | 215.5
- COC(=O)C1CCCCC1OC(C)=[OH+]: O | 211.9

### COC(=O)C1CCCCC1S

- COC(=[OH+])C1CCCCC1S: O | 207.5
- C[OH+]C(=O)C1CCCCC1S: O | 193.5

### COC(=O)C1CCCCC1S(C)(=O)=O

- COC(=[OH+])C1CCCCC1S(C)(=O)=O: O | 212.6

### COC(=O)C1CCCCC1SC

- COC(=O)C1CCCCC1[SH+]C: S | 211.8
- COC(=[OH+])C1CCCCC1SC: O | 207.7

### COC(=O)C1CCCCC1[N+](=O)[O-]

- COC(=[OH+])C1CCCCC1[N+](=O)[O-]: O | 203.8

### COC(=O)C1CCCCC1c1ccccc1

- COC(=[OH+])C1CCCCC1c1ccccc1: O | 210.0
- C[OH+]C(=O)C1CCCCC1c1ccccc1: O | 194.9